Electron affinities of radicals, calculated (isolated molecules, 298.15 K, machine-learned potential, ±0.5 kcal/mol)

| radical | anion | electron affinity (kcal/mol) |
| --- | --- | --- |
| c1noc2c1SC[N]2 | c1noc2c1SC[N-]2 | 42.5 |
| [S]c1ccc2nc(Cl)[nH]c2c1 | [S-]c1ccc2nc(Cl)[nH]c2c1 | 57.2 |
| Sc1ccc2c(c1)[N]C(Cl)=N2 | Sc1ccc2nc(Cl)[n-]c2c1 | 80.2 |